Computed forces (±9 kJ/mol/nm), one bond to hydrogen stretched or pressed. Atoms in the order of the SMILES, hydrogens last

molecule                     bond    relaxed length (nm)  length (nm)  force on H, away from its neighbour (kJ/mol/nm)  energy above the relaxed shape (kJ/mol)
N[C@H]1CCC=C[C@@H]1c1ccco1   C3–H17  0.1093               0.1311       -3705                                            49.5
CP(C)[C@H]1CC[C@@H]1c1cccs1  C5–H20  0.1091               0.1003       3562                                             14.3